Computed bond strengths (isolated molecules, 298.15 K, some bonds left out, from a machine-learned potential, ±1.9 kJ/mol)

CC(=O)C(=O)CB(O)O

bond: radicals formed | bond dissociation enthalpy (kJ/mol)
B-O: CC(=O)C(=O)C[B]O + hydroxyl radical, [OH] | 627
O-H: CC(=O)C(=O)CB([O])O + hydrogen atom, [H] | 485
C-B: [CH2]C(=O)C(C)=O + O[B]O | 422
C-H: [CH2]C(=O)C(=O)CB(O)O + hydrogen atom, [H] | 398
C-H: CC(=O)C(=O)[CH]B(O)O + hydrogen atom, [H] | 391
C-C: methyl radical, [CH3] + O=[C]C(=O)CB(O)O | 354
C-C: CC(=O)[C]=O + [CH2]B(O)O | 352
C-C: acetyl radical, C[C]=O + O=[C]CB(O)O | 311

O=CN(Br)C(=O)O

O-H: [O]C(=O)N(Br)C=O + hydrogen atom, [H] | 464
C-O: O=[C]N(Br)C=O + hydroxyl radical, [OH] | 435
C-N: O=C[N]Br + O=[C]O | 375
C-N: formyl radical, [CH]=O + O=C(O)[N]Br | 368
Br-N: O=C[N]C(=O)O + bromine atom, [Br] | 248

C#CCC(=O)OCBr

C-H: [C]#CCC(=O)OCBr + hydrogen atom, [H] | 560
C-C: [C]#C + [CH2]C(=O)OCBr | 494
C-H: C#CCC(=O)O[CH]Br + hydrogen atom, [H] | 416
C-O: C#CC[C]=O + [O]CBr | 401
C-H: C#C[CH]C(=O)OCBr + hydrogen atom, [H] | 365
C-O: C#CCC([O])=O + [CH2]Br | 362
C-C: C#C[CH2] + O=[C]OCBr | 337
C-Br: C#CCC(=O)O[CH2] + bromine atom, [Br] | 284

CSC1CN1

C-H: CSC1[CH]N1 + hydrogen atom, [H] | 438
C-H: CS[C]1CN1 + hydrogen atom, [H] | 419
N-H: CSC1C[N]1 + hydrogen atom, [H] | 397
C-H: [CH2]SC1CN1 + hydrogen atom, [H] | 396
C-S: C[S] + [CH]1CN1 | 335
C-S: methyl radical, [CH3] + [S]C1CN1 | 295

CSC(C)(C)C

C-H: [CH2]C(C)(C)SC + hydrogen atom, [H] | 420
C-H: [CH2]SC(C)(C)C + hydrogen atom, [H] | 390
C-C: CS[C](C)C + methyl radical, [CH3] | 346
C-S: methyl radical, [CH3] + CC(C)(C)[S] | 308
C-S: C[S] + tert-butyl radical, C[C](C)C | 295

CC(=O)OC1=CCC1

C-H: CC(=O)OC1=[C]CC1 + hydrogen atom, [H] | 482
C-O: CC([O])=O + [C]1=CCC1 | 432
C-H: [CH2]C(=O)OC1=CCC1 + hydrogen atom, [H] | 410
C-C: methyl radical, [CH3] + O=[C]OC1=CCC1 | 394
C-H: CC(=O)OC1=C[CH]C1 + hydrogen atom, [H] | 388
C-H: CC(=O)OC1=CC[CH]1 + hydrogen atom, [H] | 386
C-O: acetyl radical, C[C]=O + [O]C1=CCC1 | 286

O=[N+]([O-])C=CCBr

C-H: O=[N+]([O-])[C]=CCBr + hydrogen atom, [H] | 491
C-H: O=[N+]([O-])C=[C]CBr + hydrogen atom, [H] | 460
C-C: [CH]=C[N+](=O)[O-] + [CH2]Br | 428
C-H: O=[N+]([O-])C=C[CH]Br + hydrogen atom, [H] | 350
C-N: O=[N+][O-] + [CH]=CCBr | 295
C-Br: [CH2]C=C[N+](=O)[O-] + bromine atom, [Br] | 222

CC1CC(C#N)CO1

C-C: CC1C[CH]CO1 + [C]#N | 494
C-H: [CH2]C1CC(C#N)CO1 + hydrogen atom, [H] | 433
C-H: CC1[CH]C(C#N)CO1 + hydrogen atom, [H] | 417
C-H: CC1CC(C#N)[CH]O1 + hydrogen atom, [H] | 395
C-H: C[C]1CC(C#N)CO1 + hydrogen atom, [H] | 391
C-H: CC1C[C](C#N)CO1 + hydrogen atom, [H] | 375
C-C: methyl radical, [CH3] + N#CC1C[CH]OC1 | 365